Reaction enthalpies from bond strengths (computed, gas phase, 298.15 K, bond dissociation enthalpies in kJ/mol, from a machine-learned potential, ±2 kJ/mol)

C#CCC(C)(C)[N+](=O)[O-] + hydrogen peroxide (OO) -> CC(C)(CO)[N+](=O)[O-] + hydroxyacetylene (C#CO); broken C-C in C#CCC(C)(C)[N+](=O)[O-] 526.2, O-O in hydrogen peroxide (OO) 209.5; formed C-O in CC(C)(CO)[N+](=O)[O-] 405.5, C-O in hydroxyacetylene (C#CO) 512.3; ΔH 735.7 - 917.8 = -182.1 kJ/mol